Conformers (computed, gas phase, atoms numbered as in the SMILES, hydrogens last, machine-learned potential, ±0.4 kJ/mol)

C/N=C(\CC(C)=O)c1ccco1

conformer: shape | ΔE (kJ/mol)
- 1: N2-C3-C4-C5 -83°; C3-C4-C5-C6 -56°; N2-C3-C8-C9 5° | 0.0
- 2: N2-C3-C4-C5 93°; C3-C4-C5-C6 156°; N2-C3-C8-C9 1° | 3.1
- 3: N2-C3-C4-C5 89°; C3-C4-C5-C6 162°; N2-C3-C8-C9 1° | 3.1
- 4: N2-C3-C4-C5 -96°; C3-C4-C5-C6 -135°; N2-C3-C8-C9 -2° | 3.2
- 5: N2-C3-C4-C5 -112°; C3-C4-C5-C6 33°; N2-C3-C8-C9 0° | 4.3

C=CCN(C)C(=O)CCC(=O)O

- 1: C1-C2-C3-N4 -8°; C2-C3-N4-C5 -85°; C3-N4-C6-O7 -173°; N4-C6-C8-C9 -179°; C6-C8-C9-C10 76°; hydrogen bond O12-H···O7 1.76 Å | 0.0
- 2: C1-C2-C3-N4 -7°; C2-C3-N4-C5 -83°; C3-N4-C6-O7 -171°; N4-C6-C8-C9 -173°; C6-C8-C9-C10 -79°; hydrogen bond O12-H···O7 1.73 Å | 0.4
- 3: C1-C2-C3-N4 14°; C2-C3-N4-C5 77°; C3-N4-C6-O7 -7°; N4-C6-C8-C9 -162°; C6-C8-C9-C10 66° | 1.3
- 4: C1-C2-C3-N4 -118°; C2-C3-N4-C5 79°; C3-N4-C6-O7 1°; N4-C6-C8-C9 169°; C6-C8-C9-C10 80°; hydrogen bond O12-H···O7 1.72 Å | 1.9
- 5: C1-C2-C3-N4 -129°; C2-C3-N4-C5 -88°; C3-N4-C6-O7 -175°; N4-C6-C8-C9 -171°; C6-C8-C9-C10 -79°; hydrogen bond O12-H···O7 1.73 Å | 4.4